Calculated isomers (gas phase, 298.15 K):

C14H24ClNO5 (±0.3 kcal/mol):

isomer	relative enthalpy (kcal/mol)
COC(=O)[C@]1(CCO)[C@H]([C@H](O)N(C)C)[C@H]2O[C@@H](Cl)CC[C@@H]21	9.0
COC(=O)[C@]1(CCO)[C@H]([C@H](O)N(C)C)[C@@H]2O[C@@H](Cl)CC[C@H]21	7.5
COC(=O)[C@]1(CCO)[C@H]([C@@H](O)N(C)C)[C@H]2O[C@H](Cl)CC[C@@H]21	6.4
COC(=O)[C@]1(CCO)[C@H]([C@@H](O)N(C)C)[C@H]2O[C@@H](Cl)CC[C@H]21	0.0

C10H18FN (±0.5 kcal/mol):

isomer	relative enthalpy (kcal/mol)
C=C[C@H](CF)C[C@H](C=C)N(C)C	24.3
C=C[C@H](CF)N/C=C/C(C)(C)C	9.0
C=C[C@H]1CC[C@@H](F)C[C@@H]1N(C)C	0.0

C11H9N (±0.5 kcal/mol):

isomer	relative enthalpy (kcal/mol)
C#CCC=C=Cc1ccncc1	43.3
C#CC=C=Cc1ccc(N)cc1	35.0
CC=C=Cc1ccc(C#N)cc1	0.0

C4H9FN2OS (±0.4 kcal/mol):

isomer	relative enthalpy (kcal/mol)
CS[C@H](N)C(=O)NCF	6.5
N[C@H](S)C(=O)NCCF	6.1
CSCNC(=O)[C@H](N)F	4.2
CSCNC(=O)NCF	0.0

C16H13NS (±0.8 kcal/mol):

isomer	relative enthalpy (kcal/mol)
c1ccc2c(SCc3ccncc3)cccc2c1	2.8
c1ccc(SCc2ccnc3ccccc23)cc1	2.3
c1ccc(Cc2csc(-c3ccccc3)n2)cc1	0.0

C19H24N2O2S (±0.3 kcal/mol):

isomer	relative enthalpy (kcal/mol)
O=S(=O)(N[C@H]1CC[C@H]2CCN[C@@H]2CC1)c1cccc2ccccc12	1.3
O=S(=O)(N[C@H]1CC[C@H]2CCN[C@H]2CC1)c1cccc2ccccc12	1.1
O=S(=O)(N[C@H]1CC[C@@H]2CCN[C@H]2CC1)c1cccc2ccccc12	0.9
O=S(=O)(N[C@H]1CC[C@@H]2CCN[C@@H]2CC1)c1cccc2ccccc12	0.0